**Computed reaction enthalpies from bond strengths (isolated molecules, 298.15 K, bond dissociation enthalpies in kcal/mol, ±0.5 kcal/mol)**

CSCC(=O)NCO + CCl (chloromethane) → C (methane) + CSCC(=O)NC(O)Cl; broken H-C in CSCC(=O)NCO 92.8, C-Cl in CCl (chloromethane) 83.6; formed H-C in C (methane) 104.7, C-Cl in CSCC(=O)NC(O)Cl 79.8; ΔH 176.4 - 184.5 = -8.1 kcal/mol